Conformers, computed (gas phase, atoms numbered as in the SMILES, hydrogens last, ±0.1 kcal/mol)

**N#Cc1cc(O)cc2c1[C@H](NC(=O)c1cncnc1O)S[C@H](F)S2**

conformer: shape, energy above the lowest (kcal/mol)
- 1: C4-C5-O6-H26 0°; C9-C10-N11-C12 146°; C10-N11-C12-O13 -7°; N11-C12-C14-C15 1°; N18-C19-O20-H32 179°; hydrogen bond O20-H···O13 1.69 Å, 0.00
- 2: C4-C5-O6-H26 1°; C9-C10-N11-C12 68°; C10-N11-C12-O13 4°; N11-C12-C14-C15 9°; N18-C19-O20-H32 178°; hydrogen bond O20-H···O13 1.70 Å, 0.03
- 3: C4-C5-O6-H26 0°; C9-C10-N11-C12 148°; C10-N11-C12-O13 -6°; N11-C12-C14-C15 174°; N18-C19-O20-H32 1°, 1.13
- 4: C4-C5-O6-H26 0°; C9-C10-N11-C12 135°; C10-N11-C12-O13 -5°; N11-C12-C14-C15 9°; N18-C19-O20-H32 178°; hydrogen bond O20-H···O13 1.70 Å, 1.17
- 5: C4-C5-O6-H26 -180°; C9-C10-N11-C12 96°; C10-N11-C12-O13 3°; N11-C12-C14-C15 174°; N18-C19-O20-H32 -4°, 1.88

**CSC/C=C/C(=O)CN(C)C**

- 1: C1-S2-C3-C4 -67°; S2-C3-C4-C5 109°; C4-C5-C6-O7 -4°; C5-C6-C8-N9 -44°; C6-C8-N9-C10 -69°, 0.00
- 2: C1-S2-C3-C4 66°; S2-C3-C4-C5 -112°; C4-C5-C6-O7 -3°; C5-C6-C8-N9 -42°; C6-C8-N9-C10 170°, 0.21
- 3: C1-S2-C3-C4 61°; S2-C3-C4-C5 -117°; C4-C5-C6-O7 172°; C5-C6-C8-N9 -58°; C6-C8-N9-C10 -64°, 0.26
- 4: C1-S2-C3-C4 69°; S2-C3-C4-C5 -110°; C4-C5-C6-O7 -177°; C5-C6-C8-N9 59°; C6-C8-N9-C10 -175°, 0.27

**CSC/C=C\C(=O)CN(C)C**

- 1: C1-S2-C3-C4 68°; S2-C3-C4-C5 -106°; C4-C5-C6-O7 6°; C5-C6-C8-N9 -46°; C6-C8-N9-C10 171°, 0.00
- 2: C1-S2-C3-C4 -68°; S2-C3-C4-C5 108°; C4-C5-C6-O7 -11°; C5-C6-C8-N9 -40°; C6-C8-N9-C10 170°, 0.03
- 3: C1-S2-C3-C4 -175°; S2-C3-C4-C5 -128°; C4-C5-C6-O7 -17°; C5-C6-C8-N9 -39°; C6-C8-N9-C10 -67°, 2.43

**CCOCO[C@H]1COCCCC[C@H]1/N=C/CN(C)c1nnn[nH]1**

- 1: C1-C2-O3-C4 -173°; C2-O3-C4-O5 149°; O3-C4-O5-C6 79°; C4-O5-C6-C7 149°; C12-C13-N14-C15 -107°; hydrogen bond N23-H···O5 2.06 Å, 0.00
- 2: C1-C2-O3-C4 178°; C2-O3-C4-O5 -70°; O3-C4-O5-C6 -70°; C4-O5-C6-C7 98°; C12-C13-N14-C15 -123°; hydrogen bond N23-H···N14 2.03 Å, 0.50
- 3: C1-C2-O3-C4 -79°; C2-O3-C4-O5 -71°; O3-C4-O5-C6 -71°; C4-O5-C6-C7 143°; C12-C13-N14-C15 -136°, 2.11
- 4: C1-C2-O3-C4 -72°; C2-O3-C4-O5 -166°; O3-C4-O5-C6 67°; C4-O5-C6-C7 134°; C12-C13-N14-C15 -141°; hydrogen bond N23-H···N14 2.06 Å, 5.03
- 5: C1-C2-O3-C4 178°; C2-O3-C4-O5 68°; O3-C4-O5-C6 70°; C4-O5-C6-C7 91°; C12-C13-N14-C15 -121°, 5.83

**O/N=C/C1[C@H]2CCCC[C@H]12**

- 1: H11-O1-N2-C3 -180°; N2-C3-C4-C5 -148°, 0.00
- 2: H11-O1-N2-C3 179°; N2-C3-C4-C5 -82°, 0.63

**CO[C@H]1NC[C@](C(C)C)(C(F)F)N1**

- 1: C1-O2-C3-N4 69°; C5-C6-C7-C8 -172°; C5-C6-C10-F11 72°, 0.00
- 2: C1-O2-C3-N4 178°; C5-C6-C7-C8 -54°; C5-C6-C10-F11 -163°, 1.40
- 3: C1-O2-C3-N4 70°; C5-C6-C7-C8 -62°; C5-C6-C10-F11 -50°, 1.66
- 4: C1-O2-C3-N4 71°; C5-C6-C7-C8 -59°; C5-C6-C10-F11 -175°, 2.31
- 5: C1-O2-C3-N4 177°; C5-C6-C7-C8 172°; C5-C6-C10-F11 -168°, 2.63